Relaxed molecules, calculated positions (Å). Atoms in the order of the SMILES, hydrogens last

C=C(C)CNC(=O)[C@@H](N)c1ccc(C#N)cc1:

Angles: C1–C2–C3 123°, C1–C2–C4 123°, C3–C2–C4 114°, C2–C4–N5 115°, C4–N5–C6 122°, N5–C6–O7 125°, N5–C6–C8 115°, O7–C6–C8 121°, C6–C8–N9 111°, C6–C8–C10 107°, N9–C8–C10 111°, C8–C10–C11 119°, C8–C10–C17 122°, C11–C10–C17 119°, C10–C11–C12 121°, C11–C12–C13 120°, C12–C13–C14 120°, C12–C13–C16 120°, C14–C13–C16 120°, C13–C14–N15 180°, C13–C16–C17 120°, C10–C17–C16 120°

atom x y z
C1 0.478 1.432 1.722
C2 1.543 0.848 2.269
C3 2.461 1.555 3.220
C4 1.945 -0.576 1.974
N5 1.028 -1.302 1.132
C6 1.194 -1.368 -0.205
O7 2.174 -0.965 -0.806
C8 0.003 -1.966 -0.967
N9 -0.784 -2.845 -0.111
C10 -0.826 -0.800 -1.464
C11 -0.343 -0.038 -2.531
C12 -1.046 1.066 -2.981
C13 -2.249 1.420 -2.365
C14 -2.982 2.563 -2.829
N15 -3.571 3.487 -3.204
C16 -2.738 0.666 -1.300
C17 -2.022 -0.437 -0.850
H18 0.235 2.460 1.954
H19 -0.164 0.913 1.024
H20 2.483 1.049 4.187
H21 2.148 2.585 3.377
H22 3.483 1.559 2.838
H23 2.067 -1.115 2.916
H24 2.912 -0.577 1.472
H25 0.139 -1.615 1.488
H26 0.441 -2.466 -1.834
H27 -1.619 -3.145 -0.596
H28 -0.252 -3.680 0.104
H29 0.598 -0.307 -2.989
H30 -0.673 1.658 -3.804
H31 -3.666 0.948 -0.825
H32 -2.393 -1.009 -0.012

C=CCC(CC(C)=O)(OC)OC:

Angles: C1–C2–C3 124°, C2–C3–C4 114°, C3–C4–C5 114°, C3–C4–O9 112°, C3–C4–O11 105°, C5–C4–O9 104°, C5–C4–O11 112°, O9–C4–O11 111°, C4–C5–C6 112°, C5–C6–C7 117°, C5–C6–O8 121°, C7–C6–O8 122°, C4–O9–C10 116°, C4–O11–C12 116°

atom x y z
C1 -1.738 -2.738 -1.306
C2 -1.678 -1.424 -1.095
C3 -1.238 -0.811 0.199
C4 0.168 -0.207 0.158
C5 0.383 0.762 -1.009
C6 -0.585 1.931 -0.969
C7 -0.084 3.213 -0.366
O8 -1.709 1.821 -1.412
O9 0.437 0.571 1.310
C10 0.295 -0.104 2.550
O11 1.034 -1.312 0.083
C12 2.418 -1.018 0.011
H13 -1.453 -3.443 -0.537
H14 -2.070 -3.138 -2.253
H15 -1.972 -0.735 -1.877
H16 -1.235 -1.575 0.977
H17 -1.931 -0.022 0.490
H18 0.239 0.217 -1.940
H19 1.405 1.133 -0.959
H20 -0.888 3.939 -0.312
H21 0.727 3.605 -0.983
H22 0.327 3.009 0.622
H23 0.770 0.528 3.295
H24 -0.755 -0.236 2.814
H25 0.788 -1.075 2.528
H26 2.707 -0.689 -0.989
H27 2.703 -0.257 0.740
H28 2.936 -1.945 0.236

Clc1ccc(CO/C=C\c2cccs2)cc1:

Angles: Cl1–C2–C3 119°, Cl1–C2–C16 120°, C3–C2–C16 121°, C2–C3–C4 119°, C3–C4–C5 121°, C4–C5–C6 120°, C4–C5–C15 119°, C6–C5–C15 121°, C5–C6–O7 113°, C6–O7–C8 114°, O7–C8–C9 122°, C8–C9–C10 126°, C9–C10–C11 131°, C9–C10–S14 119°, C11–C10–S14 110°, C10–C11–C12 113°, C11–C12–C13 113°, C12–C13–S14 111°, C10–S14–C13 93°, C5–C15–C16 121°, C2–C16–C15 119°

atom x y z
Cl1 3.601 2.972 2.705
C2 2.897 2.061 1.413
C3 3.705 1.609 0.378
C4 3.132 0.874 -0.653
C5 1.766 0.599 -0.660
C6 1.162 -0.161 -1.813
O7 -0.089 -0.745 -1.487
C8 0.002 -1.807 -0.643
C9 -1.020 -2.202 0.126
C10 -2.310 -1.552 0.236
C11 -2.846 -0.488 -0.457
C12 -4.152 -0.149 -0.022
C13 -4.601 -0.953 0.988
S14 -3.433 -2.125 1.417
C15 0.975 1.058 0.389
C16 1.536 1.788 1.430
H17 4.763 1.825 0.387
H18 3.760 0.512 -1.456
H19 1.855 -0.933 -2.160
H20 0.957 0.509 -2.647
H21 0.950 -2.334 -0.644
H22 -0.849 -3.086 0.725
H23 -2.318 0.012 -1.251
H24 -4.737 0.654 -0.444
H25 -5.549 -0.918 1.497
H26 -0.084 0.837 0.398
H27 0.927 2.141 2.249

CC(=O)C[C@@H](C=O)COC(C)=O:

Angles: C1–C2–O3 122°, C1–C2–C4 117°, O3–C2–C4 121°, C2–C4–C5 112°, C4–C5–C6 110°, C4–C5–C8 113°, C6–C5–C8 112°, C5–C6–O7 123°, C5–C8–O9 112°, C8–O9–C10 116°, O9–C10–C11 111°, O9–C10–O12 123°, C11–C10–O12 126°

atom x y z
C1 1.563 -2.342 2.076
C2 1.558 -0.852 1.892
O3 2.492 -0.153 2.218
C4 0.306 -0.245 1.286
C5 0.631 0.969 0.435
C6 1.438 0.562 -0.780
O7 1.728 -0.585 -1.021
C8 -0.599 1.776 0.050
O9 -1.597 0.954 -0.574
C10 -1.509 0.831 -1.915
C11 -2.576 -0.080 -2.440
O12 -0.667 1.381 -2.576
H13 0.642 -2.671 2.558
H14 1.598 -2.803 1.088
H15 2.428 -2.648 2.657
H16 -0.346 0.044 2.116
H17 -0.227 -0.994 0.702
H18 1.280 1.641 1.007
H19 1.766 1.382 -1.437
H20 -1.081 2.166 0.943
H21 -0.338 2.596 -0.615
H22 -3.550 0.227 -2.067
H23 -2.384 -1.090 -2.081
H24 -2.558 -0.067 -3.523

CC(=O)N[C@@H](C)OO:

Angles: C1–C2–O3 121°, C1–C2–N4 116°, O3–C2–N4 123°, C2–N4–C5 123°, N4–C5–C6 109°, N4–C5–O7 112°, C6–C5–O7 108°, C5–O7–O8 109°

atom x y z
C1 -1.231 -2.141 -0.961
C2 -0.112 -1.166 -0.706
O3 1.040 -1.419 -1.036
N4 -0.457 -0.007 -0.095
C5 0.511 1.010 0.282
C6 -0.219 2.148 0.959
O7 1.464 0.511 1.197
O8 2.665 0.155 0.472
H9 -1.066 -3.020 -0.340
H10 -1.184 -2.454 -2.000
H11 -2.214 -1.728 -0.748
H12 -1.388 0.072 0.274
H13 1.048 1.336 -0.606
H14 -0.678 1.795 1.882
H15 0.487 2.934 1.204
H16 -0.991 2.550 0.307
H17 2.324 -0.573 -0.085

FC(F)/N=C/C=C\Cc1ccccc1:

Angles: F1–C2–F3 106°, F1–C2–N4 109°, F3–C2–N4 114°, C2–N4–C5 118°, N4–C5–C6 120°, C5–C6–C7 125°, C6–C7–C8 128°, C7–C8–C9 111°, C8–C9–C10 121°, C8–C9–C14 120°, C10–C9–C14 119°, C9–C10–C11 121°, C10–C11–C12 120°, C11–C12–C13 120°, C12–C13–C14 120°, C9–C14–C13 121°

atom x y z
F1 1.331 4.844 2.088
C2 0.124 4.247 2.002
F3 0.106 3.285 2.972
N4 -0.044 3.754 0.684
C5 -0.398 2.536 0.532
C6 -0.589 2.003 -0.805
C7 -0.967 0.746 -1.086
C8 -1.253 -0.364 -0.118
C9 -0.316 -1.527 -0.348
C10 -0.760 -2.695 -0.962
C11 0.115 -3.752 -1.193
C12 1.447 -3.648 -0.813
C13 1.900 -2.483 -0.200
C14 1.024 -1.430 0.027
H15 -0.646 4.975 2.246
H16 -0.556 1.884 1.388
H17 -0.402 2.700 -1.610
H18 -1.060 0.472 -2.130
H19 -1.174 -0.024 0.913
H20 -2.280 -0.703 -0.267
H21 -1.799 -2.781 -1.256
H22 -0.245 -4.653 -1.669
H23 2.127 -4.468 -0.991
H24 2.935 -2.396 0.099
H25 1.382 -0.522 0.496